Conformers, computed (isolated molecules, atoms numbered as in the SMILES, hydrogens last, ±0.004 eV):

CCN1C[C@H](N(C)CBr)Cc2c(Cl)cccc21:

| conformer | shape | ΔE (eV) |
| --- | --- | --- |
| 1 | C1-C2-N3-C4 -78°; C4-C5-N6-C7 168°; C5-N6-C8-Br9 66° | 0.000 |
| 2 | C1-C2-N3-C4 74°; C4-C5-N6-C7 -46°; C5-N6-C8-Br9 -75° | 0.032 |
| 3 | C1-C2-N3-C4 76°; C4-C5-N6-C7 66°; C5-N6-C8-Br9 76° | 0.063 |
| 4 | C1-C2-N3-C4 -111°; C4-C5-N6-C7 -80°; C5-N6-C8-Br9 74° | 0.114 |
| 5 | C1-C2-N3-C4 75°; C4-C5-N6-C7 -63°; C5-N6-C8-Br9 -145° | 0.340 |

CN(C)CCCc1c[nH]c2c1CS[C@H](N(N)C(F)(F)F)C2:

| conformer | shape | ΔE (eV) |
| --- | --- | --- |
| 1 | C1-N2-C4-C5 169°; N2-C4-C5-C6 -58°; C4-C5-C6-C7 -57°; C5-C6-C7-C8 -72°; S13-C14-N15-N16 -55° | 0.000 |
| 2 | C1-N2-C4-C5 -178°; N2-C4-C5-C6 64°; C4-C5-C6-C7 -78°; C5-C6-C7-C8 -70°; S13-C14-N15-N16 -48° | 0.022 |
| 3 | C1-N2-C4-C5 -67°; N2-C4-C5-C6 -171°; C4-C5-C6-C7 -61°; C5-C6-C7-C8 113°; S13-C14-N15-N16 -42° | 0.094 |
| 4 | C1-N2-C4-C5 68°; N2-C4-C5-C6 175°; C4-C5-C6-C7 54°; C5-C6-C7-C8 -120°; S13-C14-N15-N16 68° | 0.165 |
| 5 | C1-N2-C4-C5 170°; N2-C4-C5-C6 -59°; C4-C5-C6-C7 -58°; C5-C6-C7-C8 -74°; S13-C14-N15-N16 75° | 0.170 |

C=C(CO)CO/C=C/[N+](=O)[O-]:

| conformer | shape | ΔE (eV) |
| --- | --- | --- |
| 1 | C1-C2-C3-O4 112°; C2-C3-O4-H16 -71°; C1-C2-C5-O6 -16°; C2-C5-O6-C7 -78°; C5-O6-C7-C8 0° | 0.000 |
| 2 | C1-C2-C3-O4 -120°; C2-C3-O4-H16 66°; C1-C2-C5-O6 0°; C2-C5-O6-C7 180°; C5-O6-C7-C8 -1° | 0.004 |
| 3 | C1-C2-C3-O4 -6°; C2-C3-O4-H16 -70°; C1-C2-C5-O6 120°; C2-C5-O6-C7 179°; C5-O6-C7-C8 0° | 0.022 |
| 4 | C1-C2-C3-O4 -131°; C2-C3-O4-H16 -175°; C1-C2-C5-O6 -5°; C2-C5-O6-C7 179°; C5-O6-C7-C8 0° | 0.028 |
| 5 | C1-C2-C3-O4 -123°; C2-C3-O4-H16 66°; C1-C2-C5-O6 -7°; C2-C5-O6-C7 -80°; C5-O6-C7-C8 3° | 0.030 |

COCCOCOCC(F)(F)F:

| conformer | shape | ΔE (eV) |
| --- | --- | --- |
| 1 | C1-O2-C3-C4 -179°; O2-C3-C4-O5 -57°; C3-C4-O5-C6 -69°; C4-O5-C6-O7 77°; O5-C6-O7-C8 60° | 0.000 |
| 2 | C1-O2-C3-C4 174°; O2-C3-C4-O5 -73°; C3-C4-O5-C6 166°; C4-O5-C6-O7 65°; O5-C6-O7-C8 66° | 0.000 |
| 3 | C1-O2-C3-C4 -166°; O2-C3-C4-O5 82°; C3-C4-O5-C6 -58°; C4-O5-C6-O7 86°; O5-C6-O7-C8 65° | 0.006 |
| 4 | C1-O2-C3-C4 -99°; O2-C3-C4-O5 66°; C3-C4-O5-C6 -162°; C4-O5-C6-O7 64°; O5-C6-O7-C8 57° | 0.013 |
| 5 | C1-O2-C3-C4 80°; O2-C3-C4-O5 178°; C3-C4-O5-C6 180°; C4-O5-C6-O7 -67°; O5-C6-O7-C8 -64° | 0.054 |